A distorted molecule, calculated forces (eV/Å, ±0.009) and positions (Å). Atoms in the order of the SMILES, hydrogens last

# C[Si](C)(C)/C=C/C=C/C=C/c1ccco1

Energy above the relaxed shape: 2.615 eV

33
forces, positions
C 0.838 -2.081 1.405 0.626 4.902 1.774
Si 0.620 0.141 -4.988 -0.719 3.654 1.641
C -2.155 0.529 2.035 -1.598 4.068 -0.060
C -1.768 -3.861 5.446 -1.931 3.821 2.861
C -0.842 -1.961 -0.426 0.008 1.958 1.456
C -1.787 5.942 -1.596 -0.238 1.023 0.443
C -0.701 -2.881 -1.718 0.308 -0.219 0.331
C 1.132 -1.362 -1.664 0.043 -1.044 -0.734
C -3.838 4.072 -5.671 0.614 -2.451 -0.839
C -1.281 1.371 0.883 0.490 -3.187 -1.984
C 0.623 0.247 2.954 0.886 -4.537 -2.121
C 1.342 -1.615 -0.251 0.734 -5.450 -3.069
C -0.093 -0.056 1.601 1.440 -6.622 -2.622
C -1.510 -0.164 -3.884 1.861 -6.350 -1.313
O -0.787 2.083 -1.417 1.526 -5.124 -0.964
H 0.270 0.275 -0.395 1.121 4.599 2.719
H 0.144 0.215 -0.175 1.333 4.788 0.966
H -0.562 1.724 -0.109 0.301 5.877 1.938
H 1.038 -0.049 -1.342 -0.948 3.952 -0.870
H 0.705 -1.429 -0.020 -2.003 5.144 -0.042
H 0.924 0.557 0.228 -2.504 3.417 -0.246
H -0.724 1.993 0.070 -2.280 4.773 3.069
H -0.956 0.709 -2.293 -1.434 3.498 3.932
H 1.637 1.293 -0.411 -2.846 3.094 2.852
H 0.313 0.159 -0.160 0.466 1.503 2.341
H 1.374 -0.935 2.595 -0.831 1.415 -0.555
H 0.873 -0.724 1.016 0.816 -0.586 1.169
H 0.438 -0.245 2.012 -0.419 -0.688 -1.732
H 3.175 -2.467 5.297 1.047 -2.769 -0.052
H 0.715 -0.290 0.205 -0.165 -2.769 -2.769
H -0.409 0.117 -0.728 0.316 -5.289 -4.023
H 0.156 -0.018 0.008 1.504 -7.564 -3.136
H 1.088 -1.290 1.493 2.367 -6.906 -0.621

Bond to hydrogen, length, relaxed length, force on H away from its neighbour:
C1–H16 1.109 1.090 -0.291
C1–H17 1.080 1.091 0.203
C1–H18 1.041 1.091 1.773
C3–H19 1.045 1.090 1.691
C3–H20 1.150 1.091 -1.586
C3–H21 1.131 1.091 -1.098
C4–H22 1.035 1.092 2.091
C4–H23 1.224 1.091 -2.581
C4–H24 1.169 1.090 -2.083
C5–H25 1.095 1.090 -0.064
C6–H26 1.225 1.087 -3.078
C7–H27 1.046 1.086 1.491
C8–H28 1.156 1.086 -1.988
C9–H29 0.953 1.084 6.641
C10–H30 1.105 1.083 -0.679
C12–H31 1.054 1.076 0.839
C13–H32 1.075 1.074 0.021
C14–H33 1.022 1.073 2.252